A molecule relaxed and distorted: calculated positions (Å); atoms in the order of the SMILES, hydrogens last

**CC(=O)N[C@@H](O)/C=C\OC(F)(F)F**

Relaxed:
atom	x (Å)	y (Å)	z (Å)
C1	2.966	-0.495	-1.538
C2	1.488	-0.768	-1.586
O3	0.905	-1.025	-2.631
N4	0.817	-0.718	-0.409
C5	-0.612	-0.986	-0.400
O6	-0.899	-2.277	-0.867
C7	-1.141	-0.887	0.995
C8	-1.441	0.255	1.595
O9	-1.249	1.452	0.923
C10	-1.722	2.553	1.544
F11	-1.143	2.744	2.731
F12	-1.469	3.590	0.776
F13	-3.035	2.482	1.757
H14	3.183	0.334	-2.207
H15	3.321	-0.255	-0.538
H16	3.493	-1.372	-1.908
H17	1.313	-0.617	0.458
H18	-1.078	-0.241	-1.048
H19	-0.591	-2.288	-1.782
H20	-1.284	-1.812	1.534
H21	-1.824	0.332	2.600

2.098 eV higher:
atom	x (Å)	y (Å)	z (Å)
C1	2.918	-0.446	-1.484
C2	1.553	-0.755	-1.612
O3	0.841	-1.022	-2.634
N4	0.816	-0.716	-0.384
C5	-0.668	-0.946	-0.388
O6	-0.872	-2.242	-0.814
C7	-1.100	-0.902	1.047
C8	-1.348	0.270	1.555
O9	-1.299	1.443	0.887
C10	-1.697	2.498	1.647
F11	-1.132	2.739	2.682
F12	-1.458	3.544	0.719
F13	-3.081	2.525	1.711
H14	3.235	0.341	-2.242
H15	3.257	-0.256	-0.504
H16	3.476	-1.344	-1.882
H17	1.296	-0.616	0.446
H18	-1.047	-0.282	-0.999
H19	-0.592	-2.307	-1.702
H20	-1.345	-1.794	1.553
H21	-1.804	0.251	2.621